Computed geometry and vibrations (isolated molecules, Å, at the energy minimum):

C[C@@](CN)(C(F)F)[C@H]1C[C@]1(C#N)C(=O)Nc1ccccc1, C15H17F2N3O:

38
C15H17F2N3O
H 0.3401 1.8250 0.2860
H -0.6826 3.5230 2.5839
N -1.9190 -0.4667 0.5257
O 2.8529 0.0621 -0.2923
H -2.6505 -0.7992 -0.0909
H -0.1095 -0.9692 -0.4836
H 1.4674 1.2532 3.1107
C 2.4404 -1.9352 -4.0352
C 0.2394 1.3510 1.2553
H -1.0018 -1.9549 -2.3123
C -2.1920 0.9414 0.8475
H 3.4112 -1.9300 -4.5104
F -2.6429 3.3212 2.3152
C 0.6374 -1.0720 2.0620
C 2.3185 -1.4134 -2.7508
H -1.2070 -0.0827 3.2982
H -2.1492 1.5019 -0.0862
H 3.1707 -1.0041 -2.2351
C -1.3552 0.9906 3.2399
H -2.3668 1.2149 3.5727
C 1.3432 -2.4574 -4.7083
H -0.6622 1.4587 3.9394
C -1.3797 3.0388 1.8996
C 1.7159 -0.2715 -0.0274
H 1.4531 -2.8577 -5.7055
N 0.3054 -2.0119 2.6517
H -1.9798 -1.0417 1.3586
C -1.1583 1.5292 1.8227
H -3.1860 1.0916 1.2762
H 2.3886 1.7934 1.6201
C 1.0689 -1.4201 -2.1314
C 1.5196 1.3042 2.0336
C 1.0602 0.0729 1.3013
N 0.8473 -0.9323 -0.8330
H -0.7641 -2.8660 -4.5902
C 0.1002 -2.4611 -4.0832
C -0.0369 -1.9472 -2.8030
F -1.2370 3.6208 0.6784

Frequencies (harmonic, cm-1): 24, 29, 54, 65, 75, 86, 110, 131, 136, 158, 170, 202, 217, 227, 263, 288, 294, 312, 329, 336, 354, 362, 369, 413, 459, 482, 516, 528, 547, 555, 609, 624, 639, 702, 703, 726, 759, 768, 784, 802, 848, 866, 874, 910, 920, 937, 951, 971, 984, 994, 1004, 1008, 1016, 1049, 1058, 1082, 1086, 1102, 1108, 1110, 1142, 1170, 1173, 1196, 1199, 1215, 1248, 1267, 1287, 1300, 1329, 1351, 1358, 1363, 1391, 1405, 1421, 1434, 1450, 1482, 1493, 1512, 1520, 1528, 1536, 1608, 1654, 1662, 1664, 1763, 2281, 3030, 3054, 3090, 3093, 3125, 3150, 3153, 3166, 3172, 3187, 3196, 3210, 3248, 3250, 3395, 3485, 3563
Zero-point energy: 191.6 kcal/mol
Entropy at 298.15 K (vibrations below 60 cm^-1 counted as 60): 606.4 J/(mol K)
Rotational constants (GHz): 0.557, 0.171, 0.161

CC(=O)Nc1cccc(C(=O)O)c1CN, C10H12N2O3:

27
C10H12N2O3
H 0.0953 2.9932 -2.6301
H -2.0711 -0.4047 -2.5678
C 0.4770 0.5041 0.3603
C 1.0485 3.2471 -2.1723
C 1.3409 2.4462 -0.9257
C 0.9812 -0.1155 2.6281
C -0.3194 -1.5914 1.2426
C 0.2828 -1.3018 2.4683
N -1.7618 -0.1615 -1.6352
N 0.4791 1.4046 -0.7160
H 1.4457 0.1124 3.5765
C 1.0688 0.7999 1.5881
H 1.8479 3.0678 -2.8890
C -0.1892 -0.7164 0.1569
O 2.2811 2.7096 -0.2007
H -2.5507 -0.3264 -1.0214
C -1.1770 -2.7997 1.1439
O -0.8074 -3.7729 2.0005
C -0.6617 -1.0523 -1.2347
H 0.1853 -1.9998 3.2853
H -1.4589 -4.4771 1.8932
H 1.0622 4.3029 -1.9156
H 1.5963 1.7313 1.7082
H -0.9213 -2.1049 -1.3007
H 0.1702 -0.8655 -1.9178
H -0.3078 1.2935 -1.3445
O -2.1361 -2.9225 0.4194

Frequencies (harmonic, cm-1): 24, 41, 62, 78, 100, 115, 131, 175, 234, 263, 290, 322, 336, 369, 382, 425, 479, 526, 543, 592, 601, 617, 630, 662, 729, 772, 777, 786, 820, 839, 880, 912, 941, 986, 1003, 1026, 1046, 1054, 1060, 1104, 1160, 1182, 1201, 1226, 1242, 1273, 1298, 1331, 1359, 1387, 1406, 1432, 1476, 1482, 1497, 1510, 1519, 1580, 1638, 1648, 1658, 1756, 1783, 3040, 3057, 3121, 3138, 3152, 3198, 3224, 3247, 3490, 3495, 3576, 3772
Zero-point energy: 136.2 kcal/mol
Entropy at 298.15 K (vibrations below 60 cm^-1 counted as 60): 504.2 J/(mol K)
Rotational constants (GHz): 1.143, 0.384, 0.296

C[C@@H](C/C=N/O)c1cnns1, C6H9N3OS:

20
C6H9N3OS
C 0.2471 -1.9514 1.3436
H 0.4629 1.8946 -0.7533
C -0.0450 -0.9348 -0.9229
H -1.2104 -0.4873 0.7580
H 0.5409 0.6438 2.0786
H 1.7261 0.2968 0.8165
N -0.6045 -1.0330 -3.1588
H -0.3434 -2.8151 1.0435
N -0.2969 2.6834 0.9803
H 1.2992 -2.1849 1.1743
N 0.6203 -1.4027 -3.2513
C -1.0073 -0.7636 -1.8832
C -0.1600 -0.7094 0.5555
C 0.6692 0.5048 1.0056
H -1.0146 4.3893 0.7713
H 0.1047 -1.7860 2.4105
C 0.2787 1.7657 0.3109
O -0.6059 3.7747 0.1581
H -2.0218 -0.4429 -1.7086
S 1.3607 -1.4419 -1.7285

Frequencies (harmonic, cm-1): 24, 40, 78, 123, 175, 177, 249, 276, 313, 338, 407, 420, 455, 556, 586, 608, 626, 655, 741, 864, 880, 880, 920, 952, 992, 1007, 1082, 1111, 1127, 1143, 1215, 1241, 1282, 1292, 1305, 1315, 1363, 1384, 1418, 1444, 1480, 1500, 1505, 1531, 1704, 3029, 3036, 3050, 3103, 3114, 3124, 3129, 3238, 3844
Zero-point energy: 96.4 kcal/mol
Entropy at 298.15 K (vibrations below 60 cm^-1 counted as 60): 440.9 J/(mol K)
Rotational constants (GHz): 1.427, 0.599, 0.488

C=C(C)c1cnco1, C6H7NO:

15
C6H7NO
H -1.0933 1.9660 -0.6288
H 1.1750 -1.9665 0.9851
C -0.3975 1.2752 2.3444
C 0.0014 -0.4601 -1.9284
N -0.9276 2.1105 1.5190
C -0.1120 0.3183 0.4396
H 0.4597 0.4674 -2.2725
H 0.3670 -1.2758 -2.5466
O 0.1212 0.1627 1.7821
C 0.3214 -0.7128 -0.4846
H -0.3209 1.3570 3.4136
C 0.9593 -1.8107 -0.0612
H 1.2721 -2.5680 -0.7649
H -1.0750 -0.3690 -2.0766
C -0.7508 1.5060 0.2799

Frequencies (harmonic, cm-1): 80, 176, 190, 194, 356, 477, 485, 606, 641, 656, 764, 845, 856, 916, 926, 947, 980, 1022, 1073, 1120, 1150, 1163, 1256, 1326, 1385, 1419, 1445, 1490, 1504, 1541, 1610, 1696, 3039, 3102, 3140, 3161, 3256, 3276, 3284
Zero-point energy: 75.1 kcal/mol
Entropy at 298.15 K (vibrations below 60 cm^-1 counted as 60): 350.7 J/(mol K)
Rotational constants (GHz): 4.855, 1.642, 1.236